Electron affinities of radicals, calculated (gas phase, 298.15 K, ±0.03 eV)

radical: anion, electron affinity (eV)
[CH2]C(=O)c1c(Cc2ccccc2)cccc1SC: [CH2-]C(=O)c1c(Cc2ccccc2)cccc1SC, 2.395
[CH2]C(=O)Oc1cccc(SC)c1-c1ccccc1: [CH2-]C(=O)Oc1cccc(SC)c1-c1ccccc1, 2.312
[CH2]C(=O)Oc1cccc(SC)c1F: [CH2-]C(=O)Oc1cccc(SC)c1F, 2.261